# Reaction thermochemistry, calculated (isolated molecules, 298.15 K, machine-learned potential, ±4 kJ/mol)

{"reaction": "O=C(Cc1ccccc1)c1cccc(F)c1 + [H][H] (hydrogen) = OC(Cc1ccccc1)c1cccc(F)c1", "type": "hydrogenation of the C=O bond", "reaction_enthalpy_kj_per_mol": -60.9, "delta_g_kj_per_mol": -24.7}
{"reaction": "O=C(Cc1ccccc1)c1cccc(O)c1 + [H][H] (hydrogen) = Oc1cccc(C(O)Cc2ccccc2)c1", "type": "hydrogenation of the C=O bond", "reaction_enthalpy_kj_per_mol": -58.3, "delta_g_kj_per_mol": -22.1}
{"reaction": "O=C(Cc1ccccc1)c1ccccc1 + ClCl (chlorine) = O=C(Cc1ccccc1)c1ccc(Cl)cc1 + Cl (hydrogen chloride)", "type": "chlorination of the aromatic ring", "reaction_enthalpy_kj_per_mol": -123.1, "delta_g_kj_per_mol": -120.7}